Geometry, computed (isolated molecules, Å, at the energy minimum):

40
C15H17F3N2O2S
O 0.0173 -2.7837 -2.6363
C -2.5378 -0.5708 0.7710
H -2.3865 -3.5037 -2.6155
H -0.5682 -2.2017 0.4164
C -0.7220 -2.5241 -1.7104
C 1.2144 0.5402 -2.3223
H -2.1591 -0.4632 5.2153
F 3.8506 2.4409 1.4048
H -3.5212 -0.1130 0.8542
H 1.2095 0.7185 -3.3974
C 3.0235 2.6675 0.3847
O -1.9442 -0.0323 -0.3907
C -2.1705 -2.9289 -1.7206
H 2.6282 2.1728 -2.3523
C 1.9168 1.7271 -1.6578
N -0.4545 0.2819 4.3338
H -2.6866 -1.6525 0.6889
H -2.7906 -2.0322 -1.6901
H 1.1819 2.5042 -1.4389
C 0.1742 0.5160 0.5979
F 3.6190 3.5626 -0.4159
H 0.8863 -1.8675 -0.5190
C -1.6748 -0.2517 4.2718
F 1.9245 3.2531 0.8805
H -0.7656 -0.2226 -2.6533
S 1.9582 0.1641 0.7134
H 0.0663 1.5807 0.3835
C -1.7557 -0.2792 2.0124
C -0.5356 -0.2577 -0.5419
H 3.6572 0.9547 -0.6447
C -0.2454 0.3709 -1.9017
C -0.4680 0.2377 1.9394
C 0.1391 0.5146 3.1640
H 1.1365 0.9329 3.1994
H -2.4036 -3.5189 -0.8335
C -0.1949 -1.7593 -0.5099
N -2.3618 -0.5440 3.1725
H 1.7763 -0.3831 -2.1725
C 2.6957 1.3989 -0.3817
H -0.7291 1.3506 -1.8973

Structure: CC(=O)C[C@]12CCC[C@@H](C(F)(F)F)S[C@@H]1c1cncnc1CO2

28
C13H13FO
H 0.0720 2.2982 -0.5224
C 3.2509 1.4010 -1.1618
C 3.0463 0.2504 -1.8976
H -0.3749 -2.0115 -1.7128
C -1.7159 -0.4416 1.6637
C 0.9047 1.7311 -0.9161
H 1.5589 -1.0519 -2.7200
C 2.2027 2.1545 -0.6625
C -1.1398 -1.2867 -1.9543
C -1.1140 -0.6631 2.9866
F 4.5105 1.8012 -0.9176
H -1.4794 -1.6183 4.9441
C -1.6135 -0.4146 -0.8146
H 2.4088 3.0434 -0.0854
H -2.6548 -0.1227 -0.8304
C -1.0395 -0.6094 0.5244
O -1.4572 0.2900 4.0072
H -0.0674 -0.9479 2.9888
C -0.7510 0.1574 -1.9285
H 0.0040 -0.9067 0.5710
H -1.8678 -1.6147 -2.6802
C 1.7372 -0.1554 -2.1420
C -1.9290 -1.0493 4.1405
C 0.6540 0.5741 -1.6580
H -1.2875 0.8005 -2.6144
H 3.8934 -0.3076 -2.2681
H -2.9971 -1.1720 4.0090
H -2.7546 -0.1285 1.6513

Structure: Fc1ccc([C@H]2C[C@H]2/C=C/[C@@H]2CO2)cc1

28
C13H13FO
H -0.5457 1.4214 -1.9979
C -2.9878 -1.2736 1.2815
C -1.1010 -0.4888 -1.0751
O -3.4435 -0.0444 0.7123
C 2.4012 0.2811 -1.2948
H 0.2698 -1.6497 0.1480
C 3.5776 0.5256 -0.5911
C 1.1777 0.7718 -0.8462
H 2.3039 2.3603 1.9583
C -0.0915 0.5295 -1.5861
H 2.4411 -0.2977 -2.2073
C 2.3133 1.7826 1.0461
C -1.5678 -1.6562 1.1037
H -0.8633 -0.6762 -3.2860
C -0.7563 -1.3007 0.1024
C 3.5079 1.2726 0.5680
C -3.3630 -0.1422 2.1352
F 4.6374 1.5123 1.2571
H -1.1735 -2.2990 1.8826
H 0.2053 1.9045 0.6919
H 4.5311 0.1495 -0.9307
C 1.1519 1.5249 0.3307
H -2.5739 0.4477 2.5840
H -2.1352 -0.2037 -1.1738
H -3.7107 -2.0796 1.1985
C -0.3280 -0.7326 -2.3509
H 0.4393 -1.4927 -2.3085
H -4.3161 -0.1467 2.6480

Structure: Fc1ccc([C@H]2C[C@H]2/C=C\[C@H]2CO2)cc1